**Calculated conformers (gas phase, atoms numbered as in the SMILES, hydrogens last, ±0.4 kJ/mol)**

**c1csc([C@@H]2COCO2)c1**

{"conformer": "1", "shape": "S3-C4-C5-C6 76°", "delta_e_kj_per_mol": 0.00}
{"conformer": "2", "shape": "S3-C4-C5-C6 -75°", "delta_e_kj_per_mol": 2.64}
{"conformer": "3", "shape": "S3-C4-C5-C6 -84°", "delta_e_kj_per_mol": 3.14}
{"conformer": "4", "shape": "S3-C4-C5-C6 -48°", "delta_e_kj_per_mol": 5.28}

**C#CC[C@@H](C=O)CCl**

{"conformer": "1", "shape": "C2-C3-C4-C5 174°; C3-C4-C5-O6 -12°; C3-C4-C7-Cl8 -65°", "delta_e_kj_per_mol": 0.00}
{"conformer": "2", "shape": "C2-C3-C4-C5 62°; C3-C4-C5-O6 125°; C3-C4-C7-Cl8 65°", "delta_e_kj_per_mol": 3.20}
{"conformer": "3", "shape": "C2-C3-C4-C5 175°; C3-C4-C5-O6 1°; C3-C4-C7-Cl8 173°", "delta_e_kj_per_mol": 3.87}
{"conformer": "4", "shape": "C2-C3-C4-C5 -71°; C3-C4-C5-O6 -15°; C3-C4-C7-Cl8 66°", "delta_e_kj_per_mol": 6.43}
{"conformer": "5", "shape": "C2-C3-C4-C5 -72°; C3-C4-C5-O6 -24°; C3-C4-C7-Cl8 168°", "delta_e_kj_per_mol": 7.26}

**FC(F)(F)[C@@H]1CCCN1**

{"conformer": "1", "shape": "F1-C2-C5-C6 -63°", "delta_e_kj_per_mol": 0.00}
{"conformer": "2", "shape": "F1-C2-C5-C6 62°", "delta_e_kj_per_mol": 6.85}